# Electron affinities of radicals, calculated (isolated molecules, 298.15 K, ±2 kJ/mol)

{"radical": "CC(C[NH])OC(F)(F)F", "anion": "CC(C[NH-])OC(F)(F)F", "electron_affinity_kj_per_mol": 125.1}
{"radical": "CCc1cccc(CC[N]C(C)=O)c1", "anion": "CCc1cccc(CC[N-]C(C)=O)c1", "electron_affinity_kj_per_mol": 270.0}
{"radical": "[CH2]C(=O)NCCc1cccc(CC)c1", "anion": "[CH2-]C(=O)NCCc1cccc(CC)c1", "electron_affinity_kj_per_mol": 167.0}